## Electron affinities of radicals, computed (isolated molecules, 298.15 K, machine-learned potential, ±0.02 eV)

| radical | anion | electron affinity (eV) |
| --- | --- | --- |
| [C]#CCC(N)(C#N)C(C)=O | [C-]#CCC(N)(C#N)C(C)=O | 3.759 |
| C#CCC([NH])(C#N)C(C)=O | C#CCC([NH-])(C#N)C(C)=O | 2.390 |
| C#CCC(N)(C#N)C([CH2])=O | C#CCC(N)(C#N)C([CH2-])=O | 2.656 |
| [NH]C1CNc2c(ccc3nocc23)C1O | [NH-]C1CNc2c(ccc3nocc23)C1O | 1.921 |
| NC1C[N]c2c(ccc3nocc23)C1O | NC1C[N-]c2c(ccc3nocc23)C1O | 2.238 |
| NC1CNc2c(ccc3nocc23)C1[O] | NC1CNc2c(ccc3nocc23)C1[O-] | 2.603 |
| CC(C)(C)C[N]Cc1ccccc1 | CC(C)(C)C[N-]Cc1ccccc1 | 1.223 |